## Electron affinities of radicals (computed, isolated molecules, 298.15 K, machine-learned potential, ±0.02 eV)

| radical | anion | electron affinity (eV) |
| --- | --- | --- |
| CCOC1CC[N]1 | CCOC1CC[N-]1 | 1.081 |
| [CH2]C(=O)NCC(=O)Cl | [CH2-]C(=O)NCC(=O)Cl | 2.004 |
| CC(=O)[N]CC(=O)Cl | CC(=O)[N-]CC(=O)Cl | 3.307 |
| CC(CO)OP([O])(=O)O | CC(CO)OP(=O)([O-])O | 4.693 |